Interaction energies (calculated, gas phase, molecules kept rigid in the shapes that they have in contact, zero with the same shapes far apart, ±0.4 kJ/mol)

FCCCl and O=c1cccc[nH]1 (2-pyridone), Cl···H

distance (Å): interaction energy (kJ/mol)
2.01: -17
2.21: -34
2.41: -37
2.61: -35
2.81: -31
3.11: -25
3.41: -19
3.91: -12
4.41: -8
5.41: -4
6.41: -3
8.41: -1

C[NH3+] (methylammonium) and CC (ethane), H···C

1.77: -10
1.97: -23
2.17: -26
2.37: -25
2.57: -22
2.87: -17
3.17: -13
3.67: -8
4.17: -5
5.17: -3
6.17: -2
8.17: -1